Conformers, calculated (gas phase, atoms numbered as in the SMILES, hydrogens last, from a machine-learned potential, ±0.1 kcal/mol)

Cc1ccccc1N(CN(C)C)[C@H]1SC[C@H](C(=O)O)[C@H]1C(N)=O:

conformer	shape	relative energy (kcal/mol)
1	C6-C7-N8-C9 -53°; C7-N8-C9-N10 -149°; N8-C9-N10-C11 -156°; C7-N8-C13-S14 -44°; C15-C16-C17-O18 -75°	0.00
2	C6-C7-N8-C9 -50°; C7-N8-C9-N10 -121°; N8-C9-N10-C11 -165°; C7-N8-C13-S14 26°; C15-C16-C17-O18 -125°; hydrogen bond N22-H···N10 1.95 Å	2.42
3	C6-C7-N8-C9 -93°; C7-N8-C9-N10 68°; N8-C9-N10-C11 -162°; C7-N8-C13-S14 119°; C15-C16-C17-O18 -85°	4.46
4	C6-C7-N8-C9 114°; C7-N8-C9-N10 -46°; N8-C9-N10-C11 78°; C7-N8-C13-S14 119°; C15-C16-C17-O18 -12°; hydrogen bond O19-H···O23 1.77 Å	4.57
5	C6-C7-N8-C9 -60°; C7-N8-C9-N10 -88°; N8-C9-N10-C11 69°; C7-N8-C13-S14 -65°; C15-C16-C17-O18 93°	5.18

Cc1ccccc1N(CN(C)C)[C@H]1SC[C@H](C(=O)O)[C@@H]1C(N)=O:

conformer	shape	relative energy (kcal/mol)
1	C6-C7-N8-C9 -88°; C7-N8-C9-N10 -169°; N8-C9-N10-C11 75°; C7-N8-C13-S14 -77°; C15-C16-C17-O18 -109°	0.00
2	C6-C7-N8-C9 -51°; C7-N8-C9-N10 -60°; N8-C9-N10-C11 165°; C7-N8-C13-S14 -72°; C15-C16-C17-O18 -158°	2.27
3	C6-C7-N8-C9 -118°; C7-N8-C9-N10 112°; N8-C9-N10-C11 -71°; C7-N8-C13-S14 -78°; C15-C16-C17-O18 138°; hydrogen bond N22-H···O18 2.12 Å	2.31
4	C6-C7-N8-C9 -110°; C7-N8-C9-N10 -120°; N8-C9-N10-C11 -71°; C7-N8-C13-S14 -75°; C15-C16-C17-O18 -105°	2.78
5	C6-C7-N8-C9 -55°; C7-N8-C9-N10 -101°; N8-C9-N10-C11 66°; C7-N8-C13-S14 -72°; C15-C16-C17-O18 -154°; hydrogen bond N22-H···O18 2.07 Å	2.94